Conformers of COB(O)[C@H](C[C@@H]1C[C@H](O)[C@H](O)C1)OC(C)(C)CN (computed, isolated molecules, atoms numbered as in the SMILES, hydrogens last, ±0.1 kcal/mol)

conformer: shape | energy above the lowest (kcal/mol)
1: C1-O2-B3-O4 1°; O2-B3-O4-H23 -179°; O2-B3-C5-C6 -66°; B3-C5-C6-C7 69°; C5-C6-C7-C8 -178°; hydrogen bond O4-H···O14 2.05 Å; hydrogen bond O12-H···O10 2.17 Å | 0.00
2: C1-O2-B3-O4 178°; O2-B3-O4-H23 -180°; O2-B3-C5-C6 -83°; B3-C5-C6-C7 174°; C5-C6-C7-C8 -65°; hydrogen bond O4-H···O14 2.17 Å; hydrogen bond O12-H···O10 2.21 Å; hydrogen bond N19-H···O4 2.27 Å | 2.58
3: C1-O2-B3-O4 176°; O2-B3-O4-H23 -1°; O2-B3-C5-C6 74°; B3-C5-C6-C7 55°; C5-C6-C7-C8 -178°; hydrogen bond O12-H···O10 2.14 Å | 4.10
4: C1-O2-B3-O4 174°; O2-B3-O4-H23 178°; O2-B3-C5-C6 81°; B3-C5-C6-C7 172°; C5-C6-C7-C8 -62°; hydrogen bond O12-H···O10 2.13 Å | 5.42
5: C1-O2-B3-O4 -1°; O2-B3-O4-H23 -1°; O2-B3-C5-C6 -91°; B3-C5-C6-C7 173°; C5-C6-C7-C8 -165°; hydrogen bond O12-H···O10 2.14 Å | 8.36